Reaction enthalpies from bond strengths (computed, isolated molecules, 298.15 K, bond dissociation enthalpies in kJ/mol, from a machine-learned potential, ±2 kJ/mol):

COCCSCC1CO1 + ClCl (chlorine) -> Cl (hydrogen chloride) + COCCSC(Cl)C1CO1
Broken: H-C in COCCSCC1CO1 382.3, Cl-Cl in ClCl (chlorine) 242.0
Formed: H-Cl in Cl (hydrogen chloride) 431.1, C-Cl in COCCSC(Cl)C1CO1 310.8
ΔH = 624.3 - 741.9 = -117.6 kJ/mol